Calculated positions (Å), relaxed molecules. Atoms in no particular order

{"atoms": ["C", "C", "C", "C", "H", "H", "H", "C", "H", "H", "H", "C", "O", "C", "H", "C", "H", "H", "H", "H", "C", "C", "O", "H", "C", "C", "H", "H", "H", "H", "H", "H"],
 "positions": [[-1.341, 2.276, 0.253], [-0.803, 4.798, -0.402], [0.628, -2.053, 1.049], [-1.432, -1.348, -2.159], [2.674, -2.09, 2.76], [0.805, -4.178, 1.517], [0.459, -3.234, 2.979], [-0.504, -1.095, -0.992], [0.393, -1.156, 1.624], [-1.394, -2.438, 0.408], [-1.244, 6.856, -0.337], [-0.509, 6.179, -0.769], [-0.033, 1.477, -1.629], [2.437, -2.786, 1.956], [2.599, -1.075, 0.468], [2.121, -2.037, 0.643], [0.475, 6.472, -0.408], [-2.43, -1.598, -1.799], [-1.491, -0.47, -2.798], [-0.527, 6.3, -1.85], [-1.041, 3.654, -0.11], [0.954, -3.217, 2.01], [-1.01, 0.019, -0.214], [-1.06, -2.181, -2.755], [-0.409, -2.263, -0.032], [-0.704, 1.248, -0.661], [2.287, -2.679, -0.224], [-2.417, 2.097, 0.24], [-1.012, 2.06, 1.271], [0.487, -0.817, -1.354], [-0.15, -3.154, -0.61], [3.194, -3.565, 1.927]]}

Bonds of each atom but hydrogen, with their lengths:
C1: C21 1.456, C26 1.516, H28 1.091, H29 1.091
C2: C12 1.459, C21 1.204
C3: H9 1.091, C16 1.547, C22 1.544, C25 1.513
C4: C8 1.512, H18 1.090, H19 1.088, H24 1.090
C8: C4 1.512, O23 1.450, C25 1.515, H30 1.091
C12: C2 1.459, H11 1.089, H17 1.088, H20 1.088
O13: C26 1.200
C14: H5 1.089, C16 1.544, C22 1.545, H32 1.087
C16: C3 1.547, C14 1.544, H15 1.088, H27 1.092
C21: C1 1.456, C2 1.204
C22: C3 1.544, H6 1.090, H7 1.088, C14 1.545
O23: C8 1.450, C26 1.343
C25: C3 1.513, C8 1.515, H10 1.093, H31 1.093
C26: C1 1.516, O13 1.200, O23 1.343

Double bond: O13=C26
Triple bond: C2#C21

C8 [C@H]: H30, C4, C25 anticlockwise seen from O23

SMILES: CC#CCC(=O)O[C@H](C)CC1CCC1

Atoms in the order of the SMILES: C12, C2, C21, C1, C26, O13, O23, C8, C4, C25, C3, C16, C14, C22

{"atoms": ["H", "C", "C", "C", "H", "H", "C", "C", "H", "H", "H", "O", "C", "C", "H", "N", "O", "C"],
 "positions": [[1.581, -1.355, 0.759], [-1.815, 0.31, -0.039], [1.814, 1.321, 0.364], [-0.661, 1.073, 0.029], [-0.711, 2.139, -0.15], [2.648, 0.765, 0.791], [-2.935, -1.863, 0.131], [-0.52, -1.67, 0.482], [-2.768, 0.765, -0.263], [1.654, 2.231, 0.943], [-0.475, -2.736, 0.653], [2.178, 1.814, -0.917], [0.568, 0.481, 0.324], [-1.743, -1.067, 0.192], [1.839, 0.521, -2.245], [-3.899, -2.504, 0.082], [2.611, 0.666, -1.684], [0.629, -0.891, 0.544]]}

Bonds of each atom but hydrogen, with their lengths:
C2: C4 1.385, H9 1.080, C14 1.398
C3: H6 1.090, H10 1.090, O12 1.420, C13 1.503
C4: C2 1.385, H5 1.082, C13 1.396
C7: C14 1.435, N16 1.159
C8: H11 1.081, C14 1.394, C18 1.390
O12: C3 1.420, O17 1.447
C13: C3 1.503, C4 1.396, C18 1.391
C14: C2 1.398, C7 1.435, C8 1.394
N16: C7 1.159
O17: O12 1.447, H15 0.965
C18: H1 1.081, C8 1.390, C13 1.391

Triple bond: C7#N16
Aromatic bonds: C2:C4, C2:C14, C4:C13, C8:C14, C8:C18, C13:C18

SMILES: N#Cc1ccc(COO)cc1

Atoms in the order of the SMILES: N16, C7, C14, C2, C4, C13, C3, O12, O17, C18, C8

{"atoms": ["C", "H", "H", "C", "H", "C", "H", "N", "H", "N", "H", "H", "O", "H", "H", "C", "H", "C", "H", "H", "C", "H", "H", "C", "C"],
 "positions": [[-0.66, 0.241, -0.043], [-2.732, 1.046, -1.854], [3.27, -0.63, 1.167], [0.674, -0.27, 0.565], [2.723, 0.406, -0.999], [-3.564, -0.859, -1.643], [2.298, -0.195, 2.589], [-1.322, -0.284, 1.155], [3.44, 0.977, 1.905], [1.676, 0.734, 0.822], [-4.574, -0.532, -1.846], [2.972, 1.985, -0.224], [0.039, -1.141, 2.875], [1.45, 1.646, -1.05], [-3.411, -1.911, -1.442], [-0.179, -0.675, 1.787], [-0.464, -0.042, -2.146], [2.729, 0.187, 1.669], [1.07, -1.145, 0.023], [-1.039, -1.467, -1.273], [2.234, 1.213, -0.43], [-0.685, 1.331, -0.086], [-2.274, -0.23, 1.476], [-2.543, -0.003, -1.65], [-1.127, -0.382, -1.346]]}

Bonds of each atom but hydrogen, with their lengths:
C1: C4 1.553, N8 1.466, H22 1.091, C25 1.518
C4: C1 1.553, N10 1.442, C16 1.544, H19 1.103
C6: H11 1.081, H15 1.082, C24 1.332
N8: C1 1.466, C16 1.363, H23 1.006
N10: C4 1.442, C18 1.458, C21 1.452
O13: C16 1.204
C16: C4 1.544, N8 1.363, O13 1.204
C18: H3 1.101, H7 1.085, H9 1.089, N10 1.458
C21: H5 1.102, N10 1.452, H12 1.088, H14 1.089
C24: H2 1.085, C6 1.332, C25 1.497
C25: C1 1.518, H17 1.093, H20 1.091, C24 1.497

Double bonds: C6=C24, O13=C16

SMILES: C=CC[C@H]1NC(=O)[C@@H]1N(C)C

Atoms in the order of the SMILES: C6, C24, C25, C1, N8, C16, O13, C4, N10, C18, C21

{"atoms": ["H", "H", "N", "C", "H", "H", "H", "C", "C", "C", "C", "N", "H", "H", "C", "H", "C"],
 "positions": [[0.517, -2.362, -2.247], [1.384, -3.294, -0.193], [-1.179, 2.881, 3.388], [-1.383, 0.837, 0.739], [-1.884, 0.158, 0.06], [1.281, -1.647, 0.634], [0.495, 1.777, 1.253], [0.02, 1.125, 0.53], [0.742, 0.618, -0.484], [1.133, -2.246, -0.255], [0.655, -1.723, -1.382], [-2.124, 1.302, 1.688], [-0.825, -0.224, -1.697], [0.681, 0.068, -2.519], [-1.568, 2.146, 2.575], [1.797, 0.864, -0.517], [0.258, -0.283, -1.574]]}

Bonds of each atom but hydrogen, with their lengths:
N3: C15 1.163
C4: H5 1.083, C8 1.447, N12 1.291
C8: C4 1.447, H7 1.083, C9 1.344
C9: C8 1.344, H16 1.084, C17 1.495
C10: H2 1.079, H6 1.082, C11 1.331
C11: H1 1.084, C10 1.331, C17 1.506
N12: C4 1.291, C15 1.345
C15: N3 1.163, N12 1.345
C17: C9 1.495, C11 1.506, H13 1.092, H14 1.093

Double bonds: C4=N12, C8=C9, C10=C11
Triple bond: N3#C15

C9=C8 Z: C17 and C4 on the same side
C4=N12 Z: C8 and C15 on the same side

SMILES: C=CC/C=C\C=N/C#N

Atoms in the order of the SMILES: C10, C11, C17, C9, C8, C4, N12, C15, N3